## Bond dissociation enthalpies, calculated (isolated molecules, 298.15 K, some bonds left out, from a machine-learned potential, ±0.5 kcal/mol)

### O=C(Br)Cc1ccncc1

bond	radicals formed	bond dissociation enthalpy (kcal/mol)
C-Br	O=[C]Cc1ccncc1 + [Br] (bromine atom)	69.0
C-C	[CH2]C(=O)Br + [c]1ccncc1	96.7
C-H	O=C(Br)[CH]c1ccncc1 + [H] (hydrogen atom)	85.3
C-H	O=C(Br)Cc1[c]cncc1 + [H] (hydrogen atom)	113.5
C-H	O=C(Br)Cc1c[c]ncc1 + [H] (hydrogen atom)	107.6

### C#CCC(=O)C(=O)CC(N)=O

bond	radicals formed	bond dissociation enthalpy (kcal/mol)
C-C	[C]#C + [CH2]C(=O)C(=O)CC(N)=O	116.3
C-C	C#C[CH2] + NC(=O)CC(=O)[C]=O	69.7
C-C	C#CC[C]=O + NC(=O)C[C]=O	74.5
C-C	C#CCC(=O)[C]=O + [CH2]C(N)=O	79.9
C-C	C#CCC(=O)C([CH2])=O + N[C]=O	79.9
C-N	C#CCC(=O)C(=O)C[C]=O + [NH2] (amino radical)	100.5
C-H	[C]#CCC(=O)C(=O)CC(N)=O + [H] (hydrogen atom)	133.6
C-H	C#C[CH]C(=O)C(=O)CC(N)=O + [H] (hydrogen atom)	84.1
C-H	C#CCC(=O)C(=O)[CH]C(N)=O + [H] (hydrogen atom)	90.7
N-H	C#CCC(=O)C(=O)CC([NH])=O + [H] (hydrogen atom)	113.5

### C#CCC(=O)C(=O)Cc1ccco1

bond	radicals formed	bond dissociation enthalpy (kcal/mol)
C-C	[C]#C + [CH2]C(=O)C(=O)Cc1ccco1	116.1
C-C	C#C[CH2] + O=[C]C(=O)Cc1ccco1	70.8
C-C	C#CC[C]=O + O=[C]Cc1ccco1	74.9
C-C	C#CCC(=O)[C]=O + [CH2]c1ccco1	67.2
C-C	C#CCC(=O)C([CH2])=O + [c]1ccco1	104.0
C-H	[C]#CCC(=O)C(=O)Cc1ccco1 + [H] (hydrogen atom)	134.0
C-H	C#C[CH]C(=O)C(=O)Cc1ccco1 + [H] (hydrogen atom)	83.9
C-H	C#CCC(=O)C(=O)[CH]c1ccco1 + [H] (hydrogen atom)	77.1
C-H	C#CCC(=O)C(=O)Cc1[c]cco1 + [H] (hydrogen atom)	120.6
C-H	C#CCC(=O)C(=O)Cc1c[c]co1 + [H] (hydrogen atom)	120.0
C-H	C#CCC(=O)C(=O)Cc1cc[c]o1 + [H] (hydrogen atom)	119.9

### C#CCCC(=O)C(=O)CBr

bond	radicals formed	bond dissociation enthalpy (kcal/mol)
C-C	[C]#C + [CH2]CC(=O)C(=O)CBr	125.1
C-C	C#C[CH2] + [CH2]C(=O)C(=O)CBr	71.8
C-C	C#CC[CH2] + O=[C]C(=O)CBr	83.8
C-C	C#CCC[C]=O + O=[C]CBr	72.5
C-C	C#CCCC(=O)[C]=O + [CH2]Br	80.8
C-Br	C#CCCC(=O)C([CH2])=O + [Br] (bromine atom)	60.4
C-H	[C]#CCCC(=O)C(=O)CBr + [H] (hydrogen atom)	133.5
C-H	C#C[CH]CC(=O)C(=O)CBr + [H] (hydrogen atom)	89.9
C-H	C#CC[CH]C(=O)C(=O)CBr + [H] (hydrogen atom)	91.6
C-H	C#CCCC(=O)C(=O)[CH]Br + [H] (hydrogen atom)	90.2

### C#CCCC(=O)C(=O)CP(C)C

bond	radicals formed	bond dissociation enthalpy (kcal/mol)
C-C	[C]#C + [CH2]CC(=O)C(=O)CP(C)C	123.9
C-C	C#C[CH2] + [CH2]C(=O)C(=O)CP(C)C	70.9
C-C	C#CC[CH2] + CP(C)CC(=O)[C]=O	84.1
C-C	C#CCC[C]=O + CP(C)C[C]=O	73.4
C-C	C#CCCC(=O)[C]=O + [CH2]P(C)C	80.3
C-P	C#CCCC(=O)C([CH2])=O + C[P]C	67.2
C-P	C#CCCC(=O)C(=O)C[P]C + [CH3] (methyl radical)	74.9
C-H	[C]#CCCC(=O)C(=O)CP(C)C + [H] (hydrogen atom)	133.3
C-H	C#C[CH]CC(=O)C(=O)CP(C)C + [H] (hydrogen atom)	89.0
C-H	C#CC[CH]C(=O)C(=O)CP(C)C + [H] (hydrogen atom)	91.6
C-H	C#CCCC(=O)C(=O)[CH]P(C)C + [H] (hydrogen atom)	86.8
C-H	C#CCCC(=O)C(=O)CP([CH2])C + [H] (hydrogen atom)	98.3

### C#CCCC(=O)C(C)=O

bond	radicals formed	bond dissociation enthalpy (kcal/mol)
C-C	[C]#C + [CH2]CC(=O)C(C)=O	124.7
C-C	C#C[CH2] + [CH2]C(=O)C(C)=O	71.6
C-C	C#CC[CH2] + CC(=O)[C]=O	84.8
C-C	C#CCC[C]=O + C[C]=O (acetyl radical)	73.7
C-C	C#CCCC(=O)[C]=O + [CH3] (methyl radical)	85.1
C-H	[C]#CCCC(=O)C(C)=O + [H] (hydrogen atom)	133.4
C-H	C#C[CH]CC(=O)C(C)=O + [H] (hydrogen atom)	89.8
C-H	C#CC[CH]C(=O)C(C)=O + [H] (hydrogen atom)	91.5
C-H	C#CCCC(=O)C([CH2])=O + [H] (hydrogen atom)	95.1

### C=C(C)CC(=O)C(=O)CCC#N

bond	radicals formed	bond dissociation enthalpy (kcal/mol)
C-C	C=[C]CC(=O)C(=O)CCC#N + [CH3] (methyl radical)	100.8
C-C	C=[C]C + [CH2]C(=O)C(=O)CCC#N	91.3
C-C	[CH2]C(=C)C + N#CCCC(=O)[C]=O	72.5
C-C	C=C(C)C[C]=O + N#CCC[C]=O	74.3
C-C	C=C(C)CC(=O)[C]=O + [CH2]CC#N	83.9
C-C	[CH2]C(=O)C(=O)CC(=C)C + [CH2]C#N	75.9
C-C	[CH2]CC(=O)C(=O)CC(=C)C + [C]#N	120.1
C-H	[CH]=C(C)CC(=O)C(=O)CCC#N + [H] (hydrogen atom)	112.3
C-H	[CH2]C(=C)CC(=O)C(=O)CCC#N + [H] (hydrogen atom)	88.8
C-H	C=C(C)[CH]C(=O)C(=O)CCC#N + [H] (hydrogen atom)	82.7
C-H	C=C(C)CC(=O)C(=O)[CH]CC#N + [H] (hydrogen atom)	92.8
C-H	C=C(C)CC(=O)C(=O)C[CH]C#N + [H] (hydrogen atom)	93.4

### C=C(C)CC(=O)C(=O)CCN

bond	radicals formed	bond dissociation enthalpy (kcal/mol)
C-C	C=[C]CC(=O)C(=O)CCN + [CH3] (methyl radical)	100.8
C-C	C=[C]C + [CH2]C(=O)C(=O)CCN	91.2
C-C	[CH2]C(=C)C + NCCC(=O)[C]=O	70.3
C-C	C=C(C)C[C]=O + NCC[C]=O	73.6
C-C	C=C(C)CC(=O)[C]=O + [CH2]CN	84.7
C-C	[CH2]C(=O)C(=O)CC(=C)C + [CH2]N	76.5
C-N	[CH2]CC(=O)C(=O)CC(=C)C + [NH2] (amino radical)	86.3
C-H	[CH]=C(C)CC(=O)C(=O)CCN + [H] (hydrogen atom)	112.2
C-H	[CH2]C(=C)CC(=O)C(=O)CCN + [H] (hydrogen atom)	88.6
C-H	C=C(C)[CH]C(=O)C(=O)CCN + [H] (hydrogen atom)	82.1
C-H	C=C(C)CC(=O)C(=O)[CH]CN + [H] (hydrogen atom)	92.0
C-H	C=C(C)CC(=O)C(=O)C[CH]N + [H] (hydrogen atom)	88.9
N-H	C=C(C)CC(=O)C(=O)CC[NH] + [H] (hydrogen atom)	101.5